Geometry (computed, gas phase, Å, at the energy minimum)

COC/C=C/N(C)CC(C)=O, C8H15NO2

26
C8H15NO2
C 0.03 0.09 1.02
H 3.21 0.93 1.25
C -2.32 -0.69 1.00
H 1.62 -1.92 0.29
H -2.07 1.13 -0.94
H 0.26 0.87 -1.72
C 1.40 -0.92 -1.59
C -0.89 -0.78 0.57
H -3.24 1.66 0.29
H -2.43 0.06 1.79
H 1.83 1.50 2.18
H 0.93 0.29 -3.27
H 1.96 1.09 -2.05
N 1.37 0.16 0.66
C -3.06 0.95 -0.52
H 2.96 -0.86 -0.17
C 1.87 -0.94 -0.14
H -3.81 1.10 -1.30
H -0.63 -1.57 -0.12
H -0.27 0.87 1.71
O 1.31 -1.96 -2.20
H -2.67 -1.64 1.38
O -3.21 -0.38 -0.07
H 2.46 -0.13 2.46
C 1.12 0.42 -2.21
C 2.27 0.63 1.69

Rotational constants (GHz): 1.318, 0.683, 0.547

COC/C=C\N(C)CC(C)=O, C8H15NO2

26
C8H15NO2
C -1.95 -1.75 -0.36
H -2.47 -1.89 0.59
H 1.99 2.95 0.31
H -0.06 -2.57 -1.96
C -0.32 -0.34 2.66
H -1.26 -0.17 3.16
H 1.31 3.17 -1.30
H 1.42 -0.53 0.55
O -1.17 1.14 1.00
C 0.22 -1.76 -1.28
H -0.22 -1.39 2.39
N 1.14 1.25 -0.52
C 1.11 0.50 0.71
H 0.23 3.06 0.10
H -2.27 -2.52 -1.06
H -2.20 -0.76 -0.76
H 1.24 -1.95 -0.95
H -0.36 -0.50 -2.99
H 0.51 -0.10 3.34
H 1.84 0.94 1.40
C 0.10 -0.45 -2.01
H 0.32 1.57 -2.37
C 0.50 0.78 -1.65
O -0.57 -1.86 -0.09
C 1.16 2.69 -0.34
C -0.24 0.49 1.42

Rotational constants (GHz): 1.313, 1.059, 0.723

CCc1ccc(-c2ccc(C#N)cc2)s1, C13H11NS

26
C13H11NS
H -1.08 -0.40 -2.32
C 3.06 -0.91 -1.98
H 4.24 0.98 0.59
C 3.98 -0.27 -1.14
H 1.83 1.21 1.01
N 6.52 -0.50 -1.59
C 1.24 -0.03 -0.65
C -0.20 0.09 -0.41
C -2.51 0.09 -0.71
C -3.59 0.77 1.54
C -1.23 -0.12 -1.29
C 3.53 0.48 -0.06
H -3.50 1.79 1.91
H -4.51 0.73 0.95
C 1.71 -0.79 -1.73
C -2.45 0.47 0.61
H -4.52 0.04 3.35
C -3.67 -0.20 2.71
C 5.39 -0.40 -1.39
H -3.78 -1.22 2.36
H 1.00 -1.31 -2.37
H -3.44 -0.02 -1.24
C 2.17 0.60 0.18
S -0.82 0.56 1.14
H -2.77 -0.15 3.33
H 3.42 -1.50 -2.81

Rotational constants (GHz): 2.100, 0.220, 0.204

COC(=O)c1cccc(N)c1NC[C@@H]1CCS[C@@H]2CCCC[C@@H]12, C18H26N2O2S

49
C18H26N2O2S
H 3.34 3.32 0.38
C -1.65 2.36 -1.41
C 1.00 1.18 1.62
H -2.29 1.05 1.23
H -0.07 -0.38 -2.53
C -1.06 1.24 -0.55
O 0.26 -1.28 3.01
C 3.20 0.12 1.46
H -1.37 -3.90 -2.29
H -1.28 3.31 -1.03
N 0.78 3.52 1.00
H -0.18 2.28 -2.99
C 1.84 0.07 1.82
C -1.01 -1.26 -0.08
H -0.59 0.32 2.41
H -2.53 -2.73 -0.45
H 2.42 -4.18 2.59
H -2.69 -1.89 -2.86
H -1.33 -1.09 0.94
C -1.16 -0.45 -2.44
C 2.92 2.40 0.76
C -1.55 -0.15 -0.99
H 0.07 -2.92 -2.03
H -2.64 -0.16 -0.94
S -1.88 0.72 -3.62
H 0.03 1.27 -0.68
C -1.37 1.56 0.93
H 1.33 4.36 0.94
H -1.28 -2.01 -3.91
C -1.59 -1.85 -2.88
C -1.44 -2.65 -0.52
C 1.59 2.37 1.13
H 3.81 -0.75 1.62
H -2.74 2.36 -1.32
C -1.27 2.24 -2.88
C 1.31 -1.18 2.41
C 1.65 -3.45 2.81
C 3.73 1.27 0.92
H 0.70 -3.73 2.37
C -1.03 -2.92 -1.96
H 4.77 1.31 0.64
H 1.52 -3.33 3.88
O 2.12 -2.23 2.23
H 0.11 3.58 1.75
H -1.57 2.63 1.00
H -1.02 -3.40 0.15
N -0.36 1.17 1.93
H 0.09 -1.21 -0.08
H -1.69 3.06 -3.46

Rotational constants (GHz): 0.313, 0.201, 0.148

COC(=O)c1cccc(N)c1NC[C@@H]1CCS[C@@H]2CCCC[C@H]12, C18H26N2O2S

49
C18H26N2O2S
C -3.82 1.55 3.32
C -2.35 -3.64 2.31
C 1.26 -0.47 0.64
H 1.48 -4.26 1.72
H 1.91 -2.66 1.92
C -0.40 -1.62 2.06
H -0.68 -0.57 -1.38
H 2.50 1.46 -0.80
C -2.09 0.08 2.79
H 1.59 1.40 -4.65
H -1.37 -0.06 0.14
H 2.44 -0.83 -1.72
H 1.23 -1.40 0.09
C 2.03 2.83 -3.10
N 1.25 -3.30 1.50
C -2.67 -2.33 2.60
C -0.07 -2.98 1.83
C 2.45 1.72 -4.06
H -1.58 2.27 -0.70
O -1.34 1.03 2.86
C -1.04 -3.96 1.93
O -3.41 0.22 2.99
H -3.67 -2.07 2.92
H 0.86 3.14 -1.32
C -1.45 1.43 -1.39
H -3.09 -4.42 2.40
H 3.20 2.11 -4.76
H 1.59 3.67 -3.65
H -0.77 -4.99 1.74
H 3.28 -0.27 -3.98
H 0.31 0.21 2.34
S -0.56 2.00 -2.85
C 0.63 0.66 -0.18
H 2.91 3.21 -2.58
H -4.90 1.50 3.45
H 0.50 1.52 0.49
H -3.57 2.24 2.51
C 2.00 0.01 -2.27
H 3.92 0.83 -2.77
C 1.04 2.34 -2.04
N 0.62 -0.67 1.95
H -2.44 1.14 -1.74
C -0.75 0.27 -0.70
H 2.32 -0.22 0.81
C 1.59 1.11 -1.30
C 3.01 0.53 -3.29
C -1.71 -1.32 2.48
H -3.34 1.89 4.23
H 1.12 -0.37 -2.79

Rotational constants (GHz): 0.389, 0.147, 0.121

CO[C@@H]1CCN(CN)C1, C6H14N2O

23
C6H14N2O
H -1.18 -2.75 0.82
N -1.68 -1.83 2.61
C -0.16 0.42 1.22
H 2.71 1.59 -2.90
C 1.70 1.65 -2.50
H 0.19 -2.16 1.78
H -2.60 -1.52 2.34
H -0.54 0.71 -1.96
O 1.48 0.50 -1.72
H 1.60 2.57 -1.91
H -0.75 0.82 2.04
H -0.60 -1.59 -1.31
C -0.01 1.39 0.05
H -0.91 1.98 -0.06
H 0.84 2.06 0.16
H 0.93 -1.38 -0.42
H -1.31 -1.16 3.27
C 0.18 0.46 -1.18
C -0.83 -1.92 1.44
H 0.99 1.70 -3.34
H 0.84 0.13 1.61
C -0.06 -0.94 -0.63
N -0.82 -0.73 0.60

Rotational constants (GHz): 4.907, 0.803, 0.734